**Tautomers, calculated (isolated molecules, 298.15 K, ±1.7 kJ/mol)**

{"tautomer_a": "CC(O)CC(=O)OO", "tautomer_b": "CC(O)C=C(O)OO", "delta_h_a_to_b_kj_per_mol": 110, "delta_g_a_to_b_kj_per_mol": 108, "b_at_equilibrium": "<1"}
{"tautomer_a": "CCC(O)CC(=O)O", "tautomer_b": "CCC(O)C=C(O)O", "delta_h_a_to_b_kj_per_mol": 101, "delta_g_a_to_b_kj_per_mol": 102, "b_at_equilibrium": "<1"}
{"tautomer_a": "CCC(O)CC(=O)OC", "tautomer_b": "CCC(O)C=C(O)OC", "delta_h_a_to_b_kj_per_mol": 105, "delta_g_a_to_b_kj_per_mol": 107, "b_at_equilibrium": "<1"}
{"tautomer_a": "CCC(O)CC(N)=O", "tautomer_b": "CCC(O)C=C(N)O", "delta_h_a_to_b_kj_per_mol": 97, "delta_g_a_to_b_kj_per_mol": 99, "b_at_equilibrium": "<1"}
{"tautomer_a": "CCC(O)CC(N)=O", "tautomer_b": "CCC(O)CC(=N)O", "delta_h_a_to_b_kj_per_mol": 57, "delta_g_a_to_b_kj_per_mol": 59, "b_at_equilibrium": "<1"}
{"tautomer_a": "CCC(O)COC(C)=O", "tautomer_b": "C=C(O)OCC(O)CC", "delta_h_a_to_b_kj_per_mol": 112, "delta_g_a_to_b_kj_per_mol": 114, "b_at_equilibrium": "<1"}
{"tautomer_a": "CCCC(O)CC(C)=O", "tautomer_b": "CCCC(O)C=C(C)O", "delta_h_a_to_b_kj_per_mol": 47, "delta_g_a_to_b_kj_per_mol": 48, "b_at_equilibrium": "<1"}
{"tautomer_a": "CCCC(O)CC(C)=O", "tautomer_b": "C=C(O)CC(O)CCC", "delta_h_a_to_b_kj_per_mol": 52, "delta_g_a_to_b_kj_per_mol": 56, "b_at_equilibrium": "<1"}
{"tautomer_a": "COC(=O)CC(O)CF", "tautomer_b": "COC(O)=CC(O)CF", "delta_h_a_to_b_kj_per_mol": 109, "delta_g_a_to_b_kj_per_mol": 108, "b_at_equilibrium": "<1"}
{"tautomer_a": "CSCC(O)CC(N)=O", "tautomer_b": "CSCC(O)C=C(N)O", "delta_h_a_to_b_kj_per_mol": 89, "delta_g_a_to_b_kj_per_mol": 91, "b_at_equilibrium": "<1"}
{"tautomer_a": "CSCC(O)CC(N)=O", "tautomer_b": "CSCC(O)CC(=N)O", "delta_h_a_to_b_kj_per_mol": 54, "delta_g_a_to_b_kj_per_mol": 55, "b_at_equilibrium": "<1"}